**Calculated geometry and vibrations (gas phase, Å, at the energy minimum)**

CCO[C@@H]1CCNC1, C6H13NO:

Harmonic vibrations (cm^-1): 50, 66, 121, 196, 226, 260, 357, 417, 470, 677, 761, 795, 824, 864, 875, 915, 926, 953, 991, 1007, 1065, 1097, 1125, 1131, 1165, 1191, 1223, 1245, 1267, 1307, 1319, 1326, 1329, 1368, 1382, 1408, 1442, 1478, 1485, 1490, 1493, 1509, 1517, 1535, 2988, 3017, 3023, 3038, 3049, 3052, 3075, 3114, 3118, 3130, 3133, 3134, 3510
Zero-point energy: 5.209 eV
Entropy at 298.15 K (vibrations below 60 cm^-1 counted as 60): 382.7 J/(mol K)
Rotational constants (GHz): 4.420, 1.175, 1.110

21
CCO[C@@H]1CCNC1 C6H13NO
C 0.5796 -2.1621 -2.1145
C 0.2938 -1.8085 -0.6754
O -0.2486 -0.5029 -0.6413
C -0.5240 -0.0467 0.6769
C -1.4020 1.1997 0.5585
C -0.4181 2.3866 0.7118
N 0.9391 1.8256 0.7593
C 0.7455 0.4974 1.3373
H -0.3283 -2.0842 -2.7095
H 0.9583 -3.1804 -2.1869
H 1.3226 -1.4849 -2.5314
H 1.2117 -1.8621 -0.0804
H -0.4238 -2.5114 -0.2357
H -0.9988 -0.8511 1.2479
H -2.1630 1.2126 1.3372
H -1.9034 1.1907 -0.4065
H -0.4957 3.1112 -0.0949
H -0.6052 2.9114 1.6491
H 1.2546 1.6909 -0.1940
H 1.6196 -0.1306 1.1785
H 0.5861 0.5988 2.4140

CCO[C@@H]1CCN[C@H]1CCc1ccc(F)o1, C12H18FNO2:

Harmonic vibrations (cm^-1): 17, 28, 45, 55, 77, 91, 108, 147, 188, 219, 238, 250, 269, 307, 346, 365, 415, 474, 493, 540, 619, 625, 636, 657, 680, 760, 775, 780, 822, 827, 834, 859, 899, 928, 941, 969, 980, 1008, 1019, 1041, 1043, 1055, 1080, 1104, 1110, 1144, 1156, 1165, 1170, 1191, 1227, 1230, 1242, 1271, 1279, 1302, 1304, 1307, 1329, 1333, 1346, 1353, 1381, 1386, 1407, 1414, 1418, 1445, 1464, 1481, 1484, 1492, 1499, 1509, 1510, 1533, 1643, 1685, 2983, 2989, 3012, 3020, 3029, 3040, 3050, 3052, 3054, 3078, 3107, 3111, 3121, 3130, 3135, 3261, 3289, 3465
Zero-point energy: 7.919 eV
Entropy at 298.15 K (vibrations below 60 cm^-1 counted as 60): 537.4 J/(mol K)
Rotational constants (GHz): 0.842, 0.215, 0.177

34
CCO[C@@H]1CCN[C@H]1CCc1ccc(F)o1 C12H18FNO2
C 3.6430 1.7127 -2.1697
C 3.1378 1.4439 -0.7735
O 2.2103 0.3781 -0.8371
C 1.6594 0.0482 0.4224
C 2.5787 -0.8212 1.3013
C 1.8937 -2.1946 1.2939
N 0.4609 -1.9255 1.1449
C 0.4155 -0.8288 0.1755
C -0.8901 -0.0646 0.2130
C -2.0945 -0.9327 -0.1510
C -3.3731 -0.1846 -0.1134
C -4.5017 -0.2698 0.6302
C -5.3896 0.7756 0.1881
C -4.7005 1.3954 -0.7877
F -4.9951 2.4174 -1.5585
O -3.4918 0.8634 -1.0062
H 4.1461 0.8333 -2.5668
H 2.8136 1.9612 -2.8287
H 4.3465 2.5438 -2.1645
H 3.9671 1.1865 -0.1052
H 2.6441 2.3312 -0.3595
H 1.3808 0.9746 0.9395
H 2.6177 -0.4297 2.3184
H 3.5947 -0.8430 0.9090
H 2.0867 -2.7855 2.1864
H 2.2185 -2.7738 0.4283
H 0.1061 -1.5811 2.0327
H 0.5535 -1.2653 -0.8190
H -1.0346 0.3602 1.2121
H -0.8234 0.7745 -0.4819
H -2.1721 -1.7737 0.5368
H -1.9425 -1.3522 -1.1487
H -4.6910 -0.9950 1.4018
H -6.3745 1.0211 0.5373

CCO[C@@H]1CCNC[C@@]1(C)Cl, C8H16ClNO:

Harmonic vibrations (cm^-1): 46, 61, 101, 156, 193, 232, 241, 250, 274, 298, 328, 345, 391, 430, 460, 494, 535, 621, 689, 784, 817, 824, 884, 906, 922, 943, 1002, 1027, 1050, 1077, 1097, 1124, 1145, 1161, 1176, 1184, 1189, 1198, 1235, 1294, 1308, 1317, 1348, 1365, 1374, 1389, 1406, 1410, 1429, 1445, 1477, 1483, 1492, 1492, 1498, 1501, 1509, 1512, 1535, 2956, 2965, 2992, 3012, 3028, 3048, 3049, 3060, 3090, 3092, 3112, 3129, 3130, 3134, 3141, 3549
Zero-point energy: 6.507 eV
Entropy at 298.15 K (vibrations below 60 cm^-1 counted as 60): 447.5 J/(mol K)
Rotational constants (GHz): 1.385, 0.692, 0.585

27
CCO[C@@H]1CCNC[C@@]1(C)Cl C8H16ClNO
C -1.4466 1.4233 2.6263
C -1.6328 1.0832 1.1681
O -0.4128 0.5532 0.6833
C -0.4726 0.1628 -0.6823
C -1.0146 -1.2575 -0.8100
C -0.0517 -2.2556 -0.1863
N 1.2405 -2.1376 -0.8518
C 1.8316 -0.8294 -0.6339
C 0.9614 0.2746 -1.2209
C 1.5617 1.6414 -0.9582
Cl 0.8655 0.0628 -3.0107
H -0.6359 2.1395 2.7466
H -2.3588 1.8582 3.0319
H -1.2041 0.5288 3.1964
H -2.4425 0.3564 1.0450
H -1.8970 1.9756 0.5895
H -1.1005 0.8691 -1.2369
H -1.1527 -1.4968 -1.8637
H -1.9877 -1.3160 -0.3206
H -0.4239 -3.2692 -0.3277
H 0.0170 -2.0642 0.8937
H 1.8723 -2.8537 -0.5234
H 1.9445 -0.5890 0.4341
H 2.8149 -0.7942 -1.1018
H 2.5386 1.7150 -1.4326
H 0.9204 2.4208 -1.3673
H 1.6657 1.7984 0.1130

CCO[C@@H]1CCNC[C@@H]1Cl, C7H14ClNO:

Harmonic vibrations (cm^-1): 60, 80, 123, 145, 204, 208, 258, 288, 314, 388, 395, 507, 511, 581, 633, 735, 795, 829, 837, 898, 913, 934, 956, 1012, 1043, 1076, 1109, 1126, 1158, 1175, 1181, 1193, 1225, 1251, 1275, 1306, 1313, 1330, 1353, 1366, 1380, 1397, 1406, 1413, 1444, 1479, 1489, 1492, 1500, 1506, 1509, 1529, 2936, 2984, 3024, 3028, 3032, 3052, 3053, 3098, 3098, 3106, 3108, 3132, 3138, 3513
Zero-point energy: 5.761 eV
Entropy at 298.15 K (vibrations below 60 cm^-1 counted as 60): 421.2 J/(mol K)
Rotational constants (GHz): 1.811, 0.773, 0.637

24
CCO[C@@H]1CCNC[C@@H]1Cl C7H14ClNO
C 0.2274 3.5529 0.7052
C -0.1891 2.1183 0.9179
O 0.4710 1.3276 -0.0533
C 0.3380 -0.0589 0.1354
C 1.1853 -0.7461 -0.9169
C 1.0597 -2.2646 -0.8127
N -0.3183 -2.7431 -0.8528
C -1.1299 -2.0920 0.1557
C -1.1042 -0.5647 0.0988
Cl -1.9296 -0.0020 -1.3911
H -0.0398 3.8719 -0.3000
H -0.2737 4.2026 1.4211
H 1.3030 3.6602 0.8272
H -1.2740 2.0220 0.8123
H 0.0862 1.7743 1.9227
H 0.7119 -0.3282 1.1373
H 0.8526 -0.4078 -1.8993
H 2.2220 -0.4322 -0.7923
H 1.4968 -2.6078 0.1291
H 1.6166 -2.7448 -1.6157
H -0.7155 -2.5537 -1.7655
H -2.1579 -2.4402 0.0750
H -0.7548 -2.3911 1.1395
H -1.6835 -0.1526 0.9225